Computed conformers (isolated molecules, atoms numbered as in the SMILES, hydrogens last, ±0.4 kJ/mol):

NS(=O)(=O)[C@]1(C(=O)O)CO[C@]2(S(N)(=O)=O)COCN[C@@H]12:

conformer,shape,ΔE (kJ/mol)
1,H21-N1-S2-O3 58°; N1-S2-C5-C6 67°; S2-C5-C6-O7 -70°; C5-C6-O8-H23 180°; O10-C11-S12-N13 -73°; O10 on C11 equatorial; S12 on C11 axial; C5 on C20 equatorial; hydrogen bond N1-H···O7 2.30 Å,0.0
2,H21-N1-S2-O3 28°; N1-S2-C5-C6 73°; S2-C5-C6-O7 -70°; C5-C6-O8-H23 180°; O10-C11-S12-N13 -72°; O10 on C11 equatorial; S12 on C11 axial; C5 on C20 equatorial,2.9
3,H21-N1-S2-O3 171°; N1-S2-C5-C6 67°; S2-C5-C6-O7 -71°; C5-C6-O8-H23 -4°; O10-C11-S12-N13 48°; hydrogen bond O8-H···N19 1.75 Å,7.6
4,H21-N1-S2-O3 41°; N1-S2-C5-C6 68°; S2-C5-C6-O7 -68°; C5-C6-O8-H23 1°; O10-C11-S12-N13 41°; O10 on C11 equatorial; S12 on C11 axial; C5 on C20 equatorial; hydrogen bond O8-H···N19 1.83 Å,12.0
5,H21-N1-S2-O3 -33°; N1-S2-C5-C6 -66°; S2-C5-C6-O7 32°; C5-C6-O8-H23 -12°; O10-C11-S12-N13 161°; O10 on C11 equatorial; S12 on C11 axial; C5 on C20 equatorial; hydrogen bond N1-H···O7 2.19 Å; hydrogen bond O8-H···O14 1.65 Å,12.5

NS(=O)(=O)[C@]1(C(=O)O)CO[C@]2(S(N)(=O)=O)COCN[C@H]12:

conformer,shape,ΔE (kJ/mol)
1,H21-N1-S2-O3 -179°; N1-S2-C5-C6 -72°; S2-C5-C6-O7 82°; C5-C6-O8-H23 177°; O10-C11-S12-N13 -65°; hydrogen bond N1-H···N19 2.21 Å; hydrogen bond N19-H···O3 2.08 Å,0.0
2,H21-N1-S2-O3 -48°; N1-S2-C5-C6 -69°; S2-C5-C6-O7 68°; C5-C6-O8-H23 179°; O10-C11-S12-N13 -58°; hydrogen bond N1-H···N19 2.21 Å,10.9
3,H21-N1-S2-O3 -44°; N1-S2-C5-C6 -73°; S2-C5-C6-O7 -98°; C5-C6-O8-H23 180°; O10-C11-S12-N13 -54°; hydrogen bond N1-H···N19 2.18 Å; hydrogen bond N19-H···O4 2.16 Å,14.4
4,H21-N1-S2-O3 -158°; N1-S2-C5-C6 -66°; S2-C5-C6-O7 -114°; C5-C6-O8-H23 179°; O10-C11-S12-N13 48°; hydrogen bond N1-H···N19 2.09 Å,18.3
5,H21-N1-S2-O3 -112°; N1-S2-C5-C6 70°; S2-C5-C6-O7 107°; C5-C6-O8-H23 -177°; O10-C11-S12-N13 161°; O10 on C11 axial; S12 on C11 equatorial; C5 on C20 equatorial; hydrogen bond N13-H···O7 2.18 Å; hydrogen bond N19-H···O4 2.10 Å,19.5

CC(=O)NCC(C)(C)CO:

conformer,shape,ΔE (kJ/mol)
1,C1-C2-N4-C5 180°; C2-N4-C5-C6 93°; N4-C5-C6-C7 179°; C5-C6-C9-O10 -58°; C6-C9-O10-H25 82°; hydrogen bond O10-H···O3 1.89 Å,0.0
2,C1-C2-N4-C5 179°; C2-N4-C5-C6 96°; N4-C5-C6-C7 163°; C5-C6-C9-O10 65°; C6-C9-O10-H25 -80°; hydrogen bond O10-H···O3 1.88 Å,11.0
3,C1-C2-N4-C5 176°; C2-N4-C5-C6 -109°; N4-C5-C6-C7 174°; C5-C6-C9-O10 61°; C6-C9-O10-H25 73°; hydrogen bond N4-H···O10 2.24 Å,17.7
4,C1-C2-N4-C5 179°; C2-N4-C5-C6 101°; N4-C5-C6-C7 -65°; C5-C6-C9-O10 50°; C6-C9-O10-H25 70°,18.6
5,C1-C2-N4-C5 -180°; C2-N4-C5-C6 99°; N4-C5-C6-C7 179°; C5-C6-C9-O10 180°; C6-C9-O10-H25 78°,24.3